# Calculated reaction energies (gas phase, 298.15 K, ±0.6 kcal/mol)

reaction,heat of reaction (kcal/mol),ΔG (kcal/mol),log10 K
CSC1CCOC1 + ClCl (chlorine) → CSC1COC(Cl)C1 + Cl (hydrogen chloride),-34.7,-34.3,25.1
CSC1CCOC1 + ClCl (chlorine) → CSC1(Cl)CCOC1 + Cl (hydrogen chloride),-30.3,-29.5,21.6
CSC1CCOC1 + OO (hydrogen peroxide) → CS(=O)C1CCOC1 + O (water),-52.8,-51.0,37.4
CSC1COC(Br)C1 + N (ammonia) → CSC1COC(N)C1 + Br (hydrogen bromide),1.2,1.9,-1.4
CSC1COC(Br)C1 + OO (hydrogen peroxide) → CS(=O)C1COC(Br)C1 + O (water),-52.9,-51.3,37.6
CSC1COC(Br)C1 → CSC1C=COC1 + Br (hydrogen bromide),15.7,5.2,-3.8
CSC1COC(Br)C1 + ClCl (chlorine) → CSC1CC(Br)OC1Cl + Cl (hydrogen chloride),-31.1,-30.4,22.3
CSC1COC(C)C1 + OO (hydrogen peroxide) → CC1CC(S(C)=O)CO1 + O (water),-52.9,-51.1,37.5
CSC1COC(C)C1 + ClCl (chlorine) → CSC1(Cl)COC(C)C1 + Cl (hydrogen chloride),-30.1,-29.5,21.6
CSC1COC(C)C1 + ClCl (chlorine) → CSC1COC(C)(Cl)C1 + Cl (hydrogen chloride),-35.9,-35.2,25.8